Geometry of CC(=O)N[C@H]1CC[C@H](Cc2ccccc2)O[C@@H]1OCCN, C16H24N2O3, calculated (gas phase, Å, at the energy minimum)

Rotational constants (GHz): 0.537, 0.143, 0.122

45
CC(=O)N[C@H]1CC[C@H](Cc2ccccc2)O[C@@H]1OCCN
H -1.538 0.760 1.754
H 0.979 -0.737 0.950
O -0.426 -1.507 2.240
H 0.058 2.451 5.488
C -0.196 1.624 0.307
H -0.989 -2.127 -2.270
H -0.144 -3.274 3.123
H 0.885 1.651 0.139
H 1.273 3.389 4.631
C 0.360 -2.678 2.362
H 2.246 -3.354 3.056
H -2.186 1.776 -5.853
C -0.471 0.736 1.516
H -2.328 -1.006 -2.063
H 2.738 -1.349 4.283
C -1.502 1.064 -5.413
H 1.498 1.638 4.836
C -0.949 -0.455 -3.609
O -0.828 3.052 2.996
C 1.789 -2.391 2.800
C 0.001 2.239 3.377
H -0.641 1.642 -1.810
H 1.475 -0.438 -5.993
H 1.201 -1.732 4.645
H 0.915 -1.495 -3.836
H -0.073 1.204 -7.010
H -1.982 1.113 -0.794
H -2.739 0.720 -3.694
H 0.827 0.385 3.151
H -0.521 2.638 0.526
C 0.237 -0.772 -4.274
H 0.571 -0.450 -1.330
C -0.316 0.743 -6.064
C -1.814 0.467 -4.196
N 0.305 1.117 2.680
H 2.369 -1.975 1.976
H 0.360 -3.248 1.430
C -1.260 -1.070 -2.273
C -0.101 -0.693 1.166
C -0.511 -0.393 -1.135
C 0.554 -0.179 -5.490
C 0.768 2.426 4.664
N 1.807 -1.420 3.896
C -0.897 1.061 -0.923
O -0.804 -1.153 0.037